Bond strengths (calculated, gas phase, 298.15 K, some bonds left out, machine-learned potential, ±0.5 kcal/mol)

**CSCOC(=O)C(N)C(C)C**

bond	radicals formed	bond dissociation enthalpy (kcal/mol)
C-C	CSCOC(=O)[CH]N + isopropyl radical, C[CH]C	69.4
C-S	C[S] + [CH2]OC(=O)C(N)C(C)C	71.9
C-S	methyl radical, [CH3] + CC(C)C(N)C(=O)OC[S]	73.6
C-H	CSCOC(=O)[C](N)C(C)C + hydrogen atom, [H]	79.8
C-N	CSCOC(=O)[CH]C(C)C + amino radical, [NH2]	80.8
C-C	CSCO[C]=O + CC(C)[CH]N	86.5
C-C	C[CH]C(N)C(=O)OCSC + methyl radical, [CH3]	88.8
C-H	CS[CH]OC(=O)C(N)C(C)C + hydrogen atom, [H]	94.7
C-H	[CH2]SCOC(=O)C(N)C(C)C + hydrogen atom, [H]	94.8
C-O	CSC[O] + CC(C)C(N)[C]=O	96.4
C-H	CSCOC(=O)C(N)[C](C)C + hydrogen atom, [H]	97.3
N-H	CSCOC(=O)C([NH])C(C)C + hydrogen atom, [H]	101.4
C-H	[CH2]C(C)C(N)C(=O)OCSC + hydrogen atom, [H]	101.8

**CC(O)(O)C1CC1**

bond	radicals formed	bond dissociation enthalpy (kcal/mol)
C-C	methyl radical, [CH3] + O[C](O)C1CC1	90.0
C-C	C[C](O)O + [CH]1CC1	98.2
C-O	C[C](O)C1CC1 + hydroxyl radical, [OH]	99.8
C-H	[CH2]C(O)(O)C1CC1 + hydrogen atom, [H]	103.4
O-H	CC([O])(O)C1CC1 + hydrogen atom, [H]	107.3
C-H	CC(O)(O)[C]1CC1 + hydrogen atom, [H]	108.7
C-H	CC(O)(O)C1[CH]C1 + hydrogen atom, [H]	109.0

**O=[N+]([O-])c1ccc(C(CCCl)=NO)cc1**

bond	radicals formed	bond dissociation enthalpy (kcal/mol)
N-O	[N]=C(CCCl)c1ccc([N+](=O)[O-])cc1 + hydroxyl radical, [OH]	64.1
C-N	O=[N+][O-] + ON=C(CCCl)c1cc[c]cc1	73.3
C-C	[CH2]C(=NO)c1ccc([N+](=O)[O-])cc1 + [CH2]Cl	75.4
O-H	[O]N=C(CCCl)c1ccc([N+](=O)[O-])cc1 + hydrogen atom, [H]	83.9
C-Cl	[CH2]CC(=NO)c1ccc([N+](=O)[O-])cc1 + chlorine atom, [Cl]	84.4
C-H	O=[N+]([O-])c1ccc(C([CH]CCl)=NO)cc1 + hydrogen atom, [H]	88.6
C-C	O=[N+]([O-])c1ccc([C]=NO)cc1 + [CH2]CCl	93.9
C-H	O=[N+]([O-])c1ccc(C(C[CH]Cl)=NO)cc1 + hydrogen atom, [H]	97.7
C-C	O=[N+]([O-])c1cc[c]cc1 + ON=[C]CCCl	110.1
C-H	O=[N+]([O-])c1c[c]c(C(CCCl)=NO)cc1 + hydrogen atom, [H]	112.5
C-H	O=[N+]([O-])c1[c]cc(C(CCCl)=NO)cc1 + hydrogen atom, [H]	115.8

**OCC1CSC(F)C1**

bond	radicals formed	bond dissociation enthalpy (kcal/mol)
C-C	[CH2]O + FC1C[CH]CS1	85.4
C-H	OCC1[CH]SC(F)C1 + hydrogen atom, [H]	92.8
C-O	hydroxyl radical, [OH] + [CH2]C1CSC(F)C1	94.2
C-H	O[CH]C1CSC(F)C1 + hydrogen atom, [H]	94.8
C-H	OCC1CS[C](F)C1 + hydrogen atom, [H]	97.0
C-H	OC[C]1CSC(F)C1 + hydrogen atom, [H]	97.8
C-H	OCC1[CH]C(F)SC1 + hydrogen atom, [H]	100.4
O-H	[O]CC1CSC(F)C1 + hydrogen atom, [H]	104.9
C-F	OCC1C[CH]SC1 + fluorine atom, [F]	106.6

**CC#CC(Br)CC(N)=O**

bond	radicals formed	bond dissociation enthalpy (kcal/mol)
C-Br	CC#C[CH]CC(N)=O + bromine atom, [Br]	57.2
C-C	CC#C[CH]Br + [CH2]C(N)=O	75.0
C-C	[CH2]C(Br)C#CC + N[C]=O	85.6
C-H	CC#C[C](Br)CC(N)=O + hydrogen atom, [H]	86.9
C-H	[CH2]C#CC(Br)CC(N)=O + hydrogen atom, [H]	90.8
C-H	CC#CC(Br)[CH]C(N)=O + hydrogen atom, [H]	94.3
C-N	CC#CC(Br)C[C]=O + amino radical, [NH2]	99.9
N-H	CC#CC(Br)CC([NH])=O + hydrogen atom, [H]	112.7
C-C	[C]#CC + NC(=O)C[CH]Br	121.5
C-C	methyl radical, [CH3] + [C]#CC(Br)CC(N)=O	126.9

**CSCS(=O)(=O)NCNC(C)=O**

bond	radicals formed	bond dissociation enthalpy (kcal/mol)
C-S	[CH2]SC + CC(=O)NCN[S](=O)=O	67.1
C-S	C[S] + [CH2]S(=O)(=O)NCNC(C)=O	75.0
C-S	methyl radical, [CH3] + CC(=O)NCNS(=O)(=O)C[S]	76.0
N-S	CSC[S](=O)=O + CC(=O)NC[NH]	77.1
C-N	CSCS([NH])(=O)=O + [CH2]NC(C)=O	89.2
C-C	CSCS(=O)(=O)NCN[C]=O + methyl radical, [CH3]	90.1
C-H	CS[CH]S(=O)(=O)NCNC(C)=O + hydrogen atom, [H]	92.9
C-N	[CH2]NS(=O)(=O)CSC + CC([NH])=O	94.6
C-H	CSCS(=O)(=O)N[CH]NC(C)=O + hydrogen atom, [H]	95.5
C-H	[CH2]SCS(=O)(=O)NCNC(C)=O + hydrogen atom, [H]	96.0
C-H	[CH2]C(=O)NCNS(=O)(=O)CSC + hydrogen atom, [H]	97.6
C-N	CSCS(=O)(=O)NC[NH] + acetyl radical, C[C]=O	100.0
N-H	CSCS(=O)(=O)[N]CNC(C)=O + hydrogen atom, [H]	105.5
N-H	CSCS(=O)(=O)NC[N]C(C)=O + hydrogen atom, [H]	109.6

**Nc1ccnc(C(F)(F)F)c1**

bond	radicals formed	bond dissociation enthalpy (kcal/mol)
N-H	[NH]c1ccnc(C(F)(F)F)c1 + hydrogen atom, [H]	97.3
C-C	Nc1c[c]ncc1 + F[C](F)F	104.9
C-N	amino radical, [NH2] + FC(F)(F)c1c[c]ccn1	107.4
C-H	Nc1c[c]nc(C(F)(F)F)c1 + hydrogen atom, [H]	108.2
C-H	Nc1[c]cnc(C(F)(F)F)c1 + hydrogen atom, [H]	114.4
C-H	Nc1[c]c(C(F)(F)F)ncc1 + hydrogen atom, [H]	114.9
C-F	Nc1ccnc([C](F)F)c1 + fluorine atom, [F]	120.0

**C#CNC(=O)NOC(F)(F)F**

bond	radicals formed	bond dissociation enthalpy (kcal/mol)
N-O	C#CNC([NH])=O + [O]C(F)(F)F	66.3
C-O	C#CNC(=O)N[O] + F[C](F)F	70.0
C-N	C#C[NH] + O=[C]NOC(F)(F)F	77.4
C-N	C#CN[C]=O + [NH]OC(F)(F)F	80.0
N-H	C#C[N]C(=O)NOC(F)(F)F + hydrogen atom, [H]	92.4
N-H	C#CNC(=O)[N]OC(F)(F)F + hydrogen atom, [H]	93.2
C-H	[C]#CNC(=O)NOC(F)(F)F + hydrogen atom, [H]	123.4
C-N	[C]#C + [NH]C(=O)NOC(F)(F)F	124.2
C-F	C#CNC(=O)NO[C](F)F + fluorine atom, [F]	128.8